Calculated tautomeric equilibria (isolated molecules, 298.15 K, ±0.4 to 1 kcal/mol)

tautomer A                               tautomer B                                   ΔH (A to B) (kcal/mol)  ΔG (A to B) (kcal/mol)
C=Cc1cccc(S(=O)(=O)NCC(=O)OC)c1          C=Cc1cccc(S(=O)(=O)NC=C(O)OC)c1              26.9                    26.5
Nc1cccc(C=CC[N+](=O)[O-])c1              Nc1cccc(C=CC=[N+]([O-])O)c1                  5.2                     5.3
C#Cc1ncc(NC(=O)C2CC(CCO)SC2C(F)(F)F)nn1  C#Cc1ncc(NC(O)=C2CC(CCO)SC2C(F)(F)F)nn1      17.7                    18.7
C#Cc1ncc(NC(=O)C2CC(CCO)SC2C(F)(F)F)nn1  C#Cc1ncc(N=C(O)C2CC(CCO)SC2C(F)(F)F)nn1      6.5                     6.8
C#Cc1ncc(NC(=O)C2CC(CCO)SC2C(F)(F)F)nn1  C#Cc1ncc(=NC(O)=C2CC(CCO)SC2C(F)(F)F)[nH]n1  24.0                    24.1
C#Cc1ncc(NC(=O)C2CC(CCO)SC2C(F)(F)F)nn1  C#Cc1ncc(=NC(=O)C2CC(CCO)SC2C(F)(F)F)[nH]n1  3.7                     4.4
CC(=O)CNCC1CC1                           C=C(O)CNCC1CC1                               10.4                    11.1
CC(=O)CNCC1CC1                           CC(O)=CNCC1CC1                               6.7                     7.4